Conformers (calculated, isolated molecules, atoms numbered as in the SMILES, hydrogens last, ±0.4 kJ/mol)

CC(C)c1cccc(/C=C\S(C)(=O)=O)c1:

{"conformer": "1", "shape": "C1-C2-C4-C5 115°; C7-C8-C9-C10 143°; C9-C10-S11-C12 -50°", "relative_energy_kj_per_mol": 0.00}
{"conformer": "2", "shape": "C1-C2-C4-C5 56°; C7-C8-C9-C10 141°; C9-C10-S11-C12 -49°", "relative_energy_kj_per_mol": 3.29}
{"conformer": "3", "shape": "C1-C2-C4-C5 -63°; C7-C8-C9-C10 38°; C9-C10-S11-C12 51°", "relative_energy_kj_per_mol": 4.39}
{"conformer": "4", "shape": "C1-C2-C4-C5 122°; C7-C8-C9-C10 38°; C9-C10-S11-C12 50°", "relative_energy_kj_per_mol": 4.61}

COc1ccc(CC(=O)O/N=C/CO)cc1:

{"conformer": "1", "shape": "C1-O2-C3-C4 -178°; C5-C6-C7-C8 132°; C6-C7-C8-O9 116°; C7-C8-O10-N11 -7°; C8-O10-N11-C12 149°", "relative_energy_kj_per_mol": 0.00}
{"conformer": "2", "shape": "C1-O2-C3-C4 -179°; C5-C6-C7-C8 105°; C6-C7-C8-O9 94°; C7-C8-O10-N11 175°; C8-O10-N11-C12 -177°; hydrogen bond O14-H···N11 2.08 Å", "relative_energy_kj_per_mol": 0.44}
{"conformer": "3", "shape": "C1-O2-C3-C4 -1°; C5-C6-C7-C8 70°; C6-C7-C8-O9 -94°; C7-C8-O10-N11 -175°; C8-O10-N11-C12 179°; hydrogen bond O14-H···N11 2.07 Å", "relative_energy_kj_per_mol": 0.46}
{"conformer": "4", "shape": "C1-O2-C3-C4 0°; C5-C6-C7-C8 114°; C6-C7-C8-O9 91°; C7-C8-O10-N11 175°; C8-O10-N11-C12 -178°; hydrogen bond O14-H···N11 2.07 Å", "relative_energy_kj_per_mol": 0.73}
{"conformer": "5", "shape": "C1-O2-C3-C4 0°; C5-C6-C7-C8 133°; C6-C7-C8-O9 108°; C7-C8-O10-N11 2°; C8-O10-N11-C12 179°", "relative_energy_kj_per_mol": 1.27}

COc1ccc(CC(=O)O/N=C\CO)cc1:

{"conformer": "1", "shape": "C1-O2-C3-C4 -2°; C5-C6-C7-C8 103°; C6-C7-C8-O9 135°; C7-C8-O10-N11 179°; C8-O10-N11-C12 -176°", "relative_energy_kj_per_mol": 0.00}
{"conformer": "2", "shape": "C1-O2-C3-C4 1°; C5-C6-C7-C8 -77°; C6-C7-C8-O9 125°; C7-C8-O10-N11 179°; C8-O10-N11-C12 -175°", "relative_energy_kj_per_mol": 0.67}
{"conformer": "3", "shape": "C1-O2-C3-C4 179°; C5-C6-C7-C8 116°; C6-C7-C8-O9 100°; C7-C8-O10-N11 -7°; C8-O10-N11-C12 175°", "relative_energy_kj_per_mol": 1.56}
{"conformer": "4", "shape": "C1-O2-C3-C4 179°; C5-C6-C7-C8 -63°; C6-C7-C8-O9 98°; C7-C8-O10-N11 -4°; C8-O10-N11-C12 175°", "relative_energy_kj_per_mol": 2.48}